Reaction enthalpies from bond strengths (calculated, isolated molecules, 298.15 K, bond dissociation enthalpies in kJ/mol, ±2 kJ/mol):

COc1ccc(O)nn1 + water, O → methyl hydroperoxide, COO + Oc1cccnn1
Broken: O-C in COc1ccc(O)nn1 438.8, O-H in water, O 496.4
Formed: O-O in methyl hydroperoxide, COO 184.3, C-H in Oc1cccnn1 459.7
ΔH = 935.2 - 644.0 = 291.2 kJ/mol

CSc1ccc(S)nn1 + chlorine, ClCl → hydrogen chloride, Cl + CSc1nnc(S)cc1Cl
Broken: H-C in CSc1ccc(S)nn1 468.0, Cl-Cl in chlorine, ClCl 242.0
Formed: H-Cl in hydrogen chloride, Cl 431.1, C-Cl in CSc1nnc(S)cc1Cl 396.6
ΔH = 710.0 - 827.7 = -117.7 kJ/mol